## Geometry, computed (isolated molecules, Å, at the energy minimum)

### CC(C)[C@H]1CCC(=O)[C@@H](S)C1, C9H16OS

Rotational constants (GHz): 1.449, 0.603, 0.484

27
CC(C)[C@H]1CCC(=O)[C@@H](S)C1
C 1.08 0.20 -2.27
C 0.82 1.18 -1.13
C 2.14 1.74 -0.61
C -0.03 0.60 0.01
C -1.48 0.36 -0.42
C -2.34 -0.13 0.75
C -1.72 -1.35 1.39
O -2.33 -2.39 1.51
C -0.28 -1.16 1.82
S 0.44 -2.63 2.58
C 0.54 -0.68 0.60
H 1.71 -0.63 -1.94
H 0.16 -0.21 -2.67
H 1.60 0.70 -3.08
H 0.25 2.03 -1.54
H 2.78 0.94 -0.23
H 1.98 2.45 0.20
H 2.69 2.24 -1.40
H -0.05 1.36 0.80
H -1.50 -0.40 -1.22
H -1.91 1.27 -0.84
H -2.39 0.66 1.51
H -3.35 -0.38 0.44
H -0.28 -0.36 2.56
H -0.66 -3.38 2.41
H 1.58 -0.54 0.92
H 0.54 -1.48 -0.14

### C=Cc1cccc(N(C)[C@H]2c3scnc3[C@H](SC)C[C@@H]2[N+](=O)[O-])c1, C17H19N3O2S2

Rotational constants (GHz): 0.325, 0.142, 0.121

43
C=Cc1cccc(N(C)[C@H]2c3scnc3[C@H](SC)C[C@@H]2[N+](=O)[O-])c1
C -4.47 1.51 1.92
C -4.24 0.35 2.55
C -3.23 -0.66 2.19
C -3.13 -1.82 2.97
C -2.21 -2.80 2.63
C -1.37 -2.64 1.54
C -1.45 -1.49 0.75
N -0.64 -1.30 -0.39
C 0.10 -2.45 -0.86
C 0.06 -0.02 -0.47
C 1.44 -0.01 0.12
S 1.88 -0.78 1.59
C 3.50 -0.24 1.35
N 3.71 0.47 0.28
C 2.54 0.62 -0.42
C 2.47 1.44 -1.67
S 3.28 3.06 -1.53
C 5.01 2.58 -1.75
C 1.01 1.72 -2.03
C 0.17 0.46 -1.91
N -1.21 0.73 -2.44
O -1.51 0.24 -3.51
O -1.93 1.46 -1.77
C -2.40 -0.51 1.08
H -3.91 1.81 1.04
H -5.24 2.18 2.27
H -4.83 0.11 3.42
H -3.77 -1.94 3.83
H -2.13 -3.69 3.23
H -0.65 -3.41 1.30
H -0.60 -3.28 -1.01
H 0.55 -2.22 -1.83
H 0.90 -2.78 -0.19
H -0.55 0.71 0.06
H 4.27 -0.49 2.06
H 2.96 0.91 -2.49
H 5.15 2.12 -2.73
H 5.58 3.51 -1.71
H 5.32 1.92 -0.96
H 0.60 2.48 -1.36
H 0.95 2.11 -3.05
H 0.56 -0.32 -2.56
H -2.51 0.35 0.44

### C=Cc1cccc(N(C)[C@H]2c3scnc3[C@@H](SC)C[C@H]2[N+](=O)[O-])c1, C17H19N3O2S2

Rotational constants (GHz): 0.348, 0.132, 0.112

43
C=Cc1cccc(N(C)[C@H]2c3scnc3[C@@H](SC)C[C@H]2[N+](=O)[O-])c1
C 1.18 4.14 4.83
C 0.81 3.57 3.68
C 1.13 2.20 3.24
C 1.73 1.26 4.07
C 2.02 -0.00 3.58
C 1.71 -0.36 2.28
C 1.08 0.56 1.43
N 0.78 0.22 0.09
C 0.28 1.30 -0.75
C 0.16 -1.10 -0.10
C -1.30 -1.03 -0.45
S -2.52 -0.59 0.67
C -3.69 -0.79 -0.58
N -3.22 -1.16 -1.73
C -1.85 -1.28 -1.67
C -1.05 -1.70 -2.87
S -1.40 -0.70 -4.35
C -2.95 -1.43 -4.91
C 0.46 -1.57 -2.63
C 0.82 -1.96 -1.20
N 2.31 -1.91 -0.99
O 2.99 -1.30 -1.79
O 2.72 -2.49 0.00
C 0.80 1.84 1.93
H 1.78 3.62 5.56
H 0.89 5.16 5.05
H 0.22 4.15 2.98
H 1.98 1.51 5.10
H 2.50 -0.73 4.22
H 2.00 -1.33 1.91
H 0.14 0.94 -1.76
H 1.02 2.10 -0.76
H -0.68 1.70 -0.40
H 0.28 -1.64 0.83
H -4.74 -0.63 -0.39
H -1.30 -2.73 -3.12
H -3.22 -0.90 -5.83
H -2.80 -2.48 -5.14
H -3.72 -1.30 -4.17
H 0.80 -0.56 -2.83
H 0.99 -2.22 -3.33
H 0.55 -2.99 -1.01
H 0.32 2.58 1.31

### C=Cc1cccc(N(C)[C@H]2c3scnc3[C@@H](SC)C[C@@H]2[N+](=O)[O-])c1, C17H19N3O2S2

Rotational constants (GHz): 0.355, 0.141, 0.118

43
C=Cc1cccc(N(C)[C@H]2c3scnc3[C@@H](SC)C[C@@H]2[N+](=O)[O-])c1
C 1.69 -5.92 0.59
C 1.08 -4.76 0.31
C 1.73 -3.47 0.08
C 3.12 -3.28 0.21
C 3.67 -2.04 -0.06
C 2.87 -0.96 -0.44
C 1.49 -1.12 -0.56
N 0.64 -0.07 -0.97
C 1.29 1.15 -1.42
C -0.56 0.14 -0.17
C -0.40 1.14 0.95
S 0.89 1.12 2.08
C 0.20 2.49 2.85
N -0.91 2.94 2.33
C -1.25 2.17 1.24
C -2.49 2.42 0.46
S -2.29 3.74 -0.79
C -2.08 5.16 0.29
C -2.90 1.13 -0.26
C -1.72 0.58 -1.05
N -2.20 -0.61 -1.84
O -2.40 -1.66 -1.23
O -2.40 -0.44 -3.03
C 0.94 -2.39 -0.30
H 2.77 -6.00 0.67
H 1.12 -6.82 0.74
H 0.00 -4.75 0.23
H 3.76 -4.10 0.50
H 4.73 -1.89 0.03
H 3.33 -0.00 -0.63
H 1.96 0.91 -2.24
H 1.87 1.65 -0.63
H 0.54 1.85 -1.78
H -0.83 -0.82 0.27
H 0.66 2.93 3.72
H -3.29 2.73 1.13
H -2.96 5.30 0.91
H -1.20 5.06 0.91
H -1.97 6.03 -0.37
H -3.74 1.33 -0.94
H -3.22 0.39 0.48
H -1.41 1.29 -1.81
H -0.12 -2.55 -0.45